Distorted molecules: calculated positions (Å) and forces (eV/Å, ±0.009); atoms in the order of the SMILES, hydrogens last

C=CCC(=O)SCc1ccc(OC)cc1

Energy above the relaxed shape: 0.499 eV

atom  x (Å)   y (Å)   z (Å)   Fx (eV/Å)  Fy (eV/Å)  Fz (eV/Å)
C1    0.984   -5.057  3.157   0.428      0.618      -1.328
C2    0.907   -3.724  2.974   0.824      -2.954     -2.264
C3    1.191   -3.084  1.651   -0.698     0.209      -0.354
C4    0.010   -2.211  1.189   -1.132     1.039      1.834
O5    -0.690  -1.559  1.993   1.508      -1.398     -1.854
S6    -0.237  -2.198  -0.560  0.998      -1.004     0.384
C7    -1.545  -1.055  -0.686  -0.250     2.650      -0.565
C8    -1.048  0.419   -0.819  -0.578     -1.539     0.280
C9    -0.748  0.945   -2.058  0.193      0.082      -1.044
C10   -0.252  2.234   -2.201  -0.075     0.378      -1.268
C11   -0.104  3.014   -1.063  0.584      0.808      -1.269
O12   0.326   4.295   -1.101  0.589      0.934      -0.091
C13   0.677   4.880   -2.359  -0.247     0.513      1.001
C14   -0.378  2.519   0.176   -0.920     -1.944     0.478
C15   -0.881  1.213   0.303   0.654      1.004      -0.462
H16   1.305   -5.701  2.315   -0.273     0.375      0.651
H17   0.769   -5.534  4.087   -0.106     -0.101     0.437
H18   0.606   -3.119  3.721   -0.919     1.967      2.377
H19   2.020   -2.387  1.737   0.272      0.080      -0.050
H20   1.419   -3.821  0.870   0.050      0.172      0.258
H21   -2.172  -1.128  0.186   -0.288     -0.223     0.267
H22   -2.101  -1.275  -1.591  -0.135     -0.307     0.027
H23   -0.892  0.382   -2.981  -0.001     -0.138     0.364
H24   -0.040  2.651   -3.227  -0.258     -0.605     1.374
H25   -0.193  4.913   -2.978  -0.554     -0.074     -0.645
H26   1.474   4.351   -2.848  0.387      -0.302     -0.162
H27   0.975   5.925   -2.170  -0.030     -0.648     0.169
H28   -0.238  3.108   1.037   0.153      0.714      0.766
H29   -1.093  0.825   1.267   -0.176     -0.305     0.692

C=C[C@@H](OC/C=C/CC(=O)O)C(C)C

Energy above the relaxed shape: 0.577 eV

atom  x (Å)   y (Å)   z (Å)   Fx (eV/Å)  Fy (eV/Å)  Fz (eV/Å)
C1    -3.399  -0.908  -0.689  1.209      -0.420     -1.999
C2    -2.117  -0.979  -1.153  -2.453     0.290      1.623
C3    -0.918  -0.815  -0.303  1.665      0.168      -0.604
O4    -1.186  -0.467  1.013   -0.859     1.579      1.200
C5    -1.367  0.980   1.202   1.521      -0.433     -3.323
C6    0.005   1.625   1.168   -0.202     -0.366     1.367
C7    0.459   2.438   0.221   -1.048     -0.496     -0.077
C8    1.808   2.999   0.200   1.662      0.496      -0.376
C9    2.651   2.461   -0.949  -1.824     -1.738     -2.524
O10   2.222   1.645   -1.805  1.486      2.177      2.506
O11   3.868   3.024   -1.034  -0.737     0.138      1.011
C12   -0.051  -2.074  -0.251  -0.482     -1.338     0.433
C13   -0.801  -3.238  0.487   2.478      1.702      0.664
C14   1.319   -1.820  0.369   -0.058     0.652      -1.293
H15   -3.585  -0.754  0.339   -0.255     0.181      0.883
H16   -4.245  -1.046  -1.387  0.603      0.129      0.598
H17   -1.965  -1.159  -2.176  0.331      -0.198     -1.247
H18   -0.254  -0.048  -0.775  -0.437     -0.232     0.204
H19   -1.944  1.409   0.335   0.159      -0.511     0.892
H20   -1.859  1.140   2.104   -0.837     0.041      1.476
H21   0.634   1.368   2.036   -0.118     0.123      -0.517
H22   -0.212  2.654   -0.604  0.166      0.127      -0.102
H23   1.823   4.096   0.083   -0.095     -0.317     0.063
H24   2.382   2.788   1.107   -0.242     0.011      0.066
H25   4.290   2.622   -1.779  0.480      -0.419     -0.856
H26   0.099   -2.388  -1.269  0.101      -0.116     -0.666
H27   -0.189  -4.131  0.503   0.103      -0.203     -0.119
H28   -0.899  -2.882  1.511   -0.385     -0.292     0.102
H29   -1.718  -3.422  0.045   -1.842     -0.419     -0.688
H30   1.933   -2.716  0.361   0.001      -0.076     0.003
H31   1.826   -1.032  -0.234  -0.137     -0.483     0.520
H32   1.200   -1.471  1.370   0.043      0.241      0.778

ClCC/C=C\C1CCC1

Energy above the relaxed shape: 0.426 eV

atom  x (Å)   y (Å)   z (Å)   Fx (eV/Å)  Fy (eV/Å)  Fz (eV/Å)
Cl1   -2.372  -3.634  1.041   -0.123     0.088      -0.041
C2    -0.887  -2.876  0.438   1.503      -1.341     -1.026
C3    -1.098  -1.919  -0.714  -0.818     0.227      -0.602
C4    0.211   -1.408  -1.263  -0.256     2.365      1.640
C5    0.776   -0.208  -0.941  -1.788     -0.882     0.600
C6    0.171   0.794   0.029   1.830      0.955      -1.322
C7    1.129   1.318   1.155   -0.846     0.940      -0.273
C8    0.489   2.759   0.939   1.654      -1.807     -1.956
C9    0.060   2.312   -0.493  1.689      -1.592     0.758
H10   -0.195  -3.720  0.074   -1.021     1.161      0.738
H11   -0.406  -2.363  1.254   0.099      0.040      0.381
H12   -1.623  -2.444  -1.529  0.111      0.068      0.308
H13   -1.783  -1.106  -0.402  0.492      -0.328     -0.131
H14   0.739   -2.016  -1.919  0.740      -1.156     -1.106
H15   1.709   0.068   -1.396  0.329      0.104      -0.109
H16   -0.777  0.498   0.403   -0.690     -0.411     0.492
H17   2.175   1.323   0.832   -0.213     -0.118     -0.050
H18   1.055   0.853   2.143   -0.018     0.136      -0.186
H19   -0.340  2.889   1.519   -2.131     0.323      1.690
H20   1.117   3.612   0.993   0.643      0.691      0.169
H21   0.899   2.449   -1.208  -0.689     0.179      0.296
H22   -0.884  2.603   -0.898  -0.495     0.358      -0.266

C#C[C@@H](O)CC=O

Energy above the relaxed shape: 0.821 eV

atom  x (Å)   y (Å)   z (Å)   Fx (eV/Å)  Fy (eV/Å)  Fz (eV/Å)
C1    -2.024  1.960   0.701   0.229      0.052      0.018
C2    -1.299  1.002   0.479   -1.880     0.915      0.082
C3    -0.576  -0.236  0.217   0.110      -0.637     0.264
O4    -1.149  -1.007  -0.854  -3.100     6.311      0.646
C5    0.846   0.165   -0.052  1.736      -0.467     -2.406
C6    1.869   -0.991  -0.282  -7.029     -1.872     1.448
O7    1.419   -2.148  -0.194  1.706      1.710      -0.306
H8    -2.647  2.848   0.912   0.883      -1.195     -0.297
H9    -0.589  -0.844  1.132   -0.120     0.083      -0.126
H10   -0.683  -1.741  -0.846  3.424      -5.669     -0.099
H11   1.235   0.812   0.683   0.360      0.719      1.260
H12   0.875   0.810   -0.966  -0.061     -0.522     0.390
H13   2.807   -0.739  -0.537  3.744      0.573      -0.876